**Computed bond strengths of CS(=O)C1C2C1C2[Si](C)(C)C (gas phase, 298.15 K, ±2 kJ/mol)**

| bond | radicals formed | bond dissociation enthalpy (kJ/mol) |
| --- | --- | --- |
| C-S | methyl radical ([CH3]) + C[Si](C)(C)C1C2C([S]=O)C21 | 226 |
| C-S | C[S]=O + C[Si](C)(C)C1C2[CH]C21 | 231 |
| C-Si | CS(=O)C1C2[CH]C21 + C[Si](C)C | 381 |
| C-Si | C[Si](C)C1C2C1C2S(C)=O + methyl radical ([CH3]) | 390 |
| C-H | CS(=O)C1C2[C]([Si](C)(C)C)C21 + hydrogen atom ([H]) | 393 |
| C-H | CS(=O)[C]1C2C1C2[Si](C)(C)C + hydrogen atom ([H]) | 410 |
| C-H | [CH2]S(=O)C1C2C1C2[Si](C)(C)C + hydrogen atom ([H]) | 422 |
| C-H | [CH2][Si](C)(C)C1C2C1C2S(C)=O + hydrogen atom ([H]) | 425 |
| C-H | CS(=O)C1[C]2C1C2[Si](C)(C)C + hydrogen atom ([H]) | 467 |